Calculated bond strengths of NC1CC(S)OC1=O (isolated molecules, 298.15 K, ±1.9 kJ/mol)

bond: radicals formed | bond dissociation enthalpy (kJ/mol)
C-N: amino radical, [NH2] + O=C1[CH]CC(S)O1 | 341.6
C-S: NC1C[CH]OC1=O + sulfanyl radical, [SH] | 305.4
N-H: [NH]C1CC(S)OC1=O + hydrogen atom, [H] | 421.3
C-H: N[C]1CC(S)OC1=O + hydrogen atom, [H] | 338.9
C-H: NC1[CH]C(S)OC1=O + hydrogen atom, [H] | 417.5
C-H: NC1C[C](S)OC1=O + hydrogen atom, [H] | 393.8
S-H: NC1CC([S])OC1=O + hydrogen atom, [H] | 369.7